## Deprotonation enthalpies, computed (isolated molecules, 298.15 K, ±3 kJ/mol)

### COC(=O)c1ccc2c(Br)c[nH]c2c1

ion formed: atom, deprotonation enthalpy (kJ/mol)
COC(=O)c1ccc2c(Br)c[n-]c2c1: N, 1398.5

### COC(=O)c1ccc2c(C(=O)OC)c[nH]c2c1

COC(=O)c1ccc2c(C(=O)OC)c[n-]c2c1: N, 1388.6

### COC(=O)c1ccc2c(C(C)(C)C)c[nH]c2c1

COC(=O)c1ccc2c(C(C)(C)C)c[n-]c2c1: N, 1430.5

### COC(=O)c1ccc2c(C(C)C)c[nH]c2c1

COC(=O)c1ccc2c(C(C)C)c[n-]c2c1: N, 1431.4